Calculated positions (Å), relaxed molecules. Atoms in the order of the SMILES, hydrogens last

{"atoms": ["C", "S", "C", "C", "O", "C", "C", "O", "P", "C", "C", "H", "H", "H", "H", "H", "H", "H", "H", "H", "H", "H", "H", "H", "H", "H"],
 "positions": [[3.606, 1.677, 1.462], [2.183, 2.755, 1.225], [1.773, 2.344, -0.492], [1.273, 0.924, -0.537], [2.034, 0.012, -0.805], [-0.18, 0.695, -0.195], [-0.51, -0.772, 0.034], [-0.274, -1.538, -1.137], [-2.259, -0.968, 0.619], [-2.329, -2.8, 0.666], [-3.149, -0.68, -0.961], [3.34, 0.633, 1.32], [4.41, 1.948, 0.782], [3.933, 1.831, 2.488], [0.998, 3.049, -0.788], [2.65, 2.457, -1.126], [-0.429, 1.296, 0.683], [-0.77, 1.086, -1.031], [0.116, -1.142, 0.856], [0.669, -1.45, -1.316], [-1.715, -3.167, 1.488], [-1.976, -3.235, -0.268], [-3.357, -3.109, 0.851], [-3.149, 0.381, -1.208], [-4.187, -0.986, -0.831], [-2.703, -1.244, -1.779]]}

SMILES: CSCC(=O)C[C@H](O)P(C)C

{"atoms": ["C", "C", "C", "C", "C", "N", "C", "C", "C", "Cl", "H", "H", "H", "H", "H", "H", "H", "H", "H", "H", "H", "H", "H", "H"],
 "positions": [[-3.244, -1.37, 0.716], [-2.022, -1.351, 0.158], [-1.417, -2.603, -0.409], [-1.258, -0.112, 0.095], [-0.035, -0.019, -0.466], [0.708, 1.132, -0.638], [0.212, 2.351, -0.043], [2.145, 0.974, -0.701], [2.768, 0.726, 0.664], [4.532, 0.518, 0.499], [-3.82, -2.283, 0.771], [-3.687, -0.472, 1.123], [-2.094, -3.444, -0.288], [-1.199, -2.486, -1.472], [-0.478, -2.845, 0.093], [-1.729, 0.767, 0.516], [0.443, -0.902, -0.874], [0.88, 3.169, -0.305], [0.133, 2.293, 1.049], [-0.778, 2.573, -0.44], [2.377, 0.136, -1.358], [2.583, 1.87, -1.143], [2.375, -0.181, 1.114], [2.607, 1.563, 1.339]]}

SMILES: C=C(C)/C=C/N(C)CCCl